## Enthalpies of isomers, computed (isolated molecules, 298.15 K)

### C18H24FN3OS (±0.04 eV)

isomer: relative enthalpy (eV)
- CNc1cc(Cc2ccncc2)c(N)c(S[C@@H](F)C(C)(C)C)c1O: 0.000
- Fc1oncc1/C(=C/c1cncs1)CCC[C@@H]1CCCCCNC1: 3.068

### C9H18N2O (±0.01 eV)

- CC(C)[C@@H]1C[C@H]2NCN(CO)[C@H]21: 0.000
- CC(C)[C@@H]1C[C@@H]2NCN(CO)[C@@H]21: 0.183
- CC(C)[C@@H]1C[C@@H]2NCN(CO)[C@H]21: 1.272
- CC(C)[C@@H]1C[C@H]2NCN(CO)[C@@H]21: 1.358

### C10H14O2S (±0.01 eV)

- C#CC[C@@H]1CCC=C[C@H]1S(C)(=O)=O: 0.000
- C#CC[C@@H]1CCC=C[C@@H]1S(C)(=O)=O: 0.091

### C7H13NO3 (±0.009 eV)

- COC/C(=N\C[C@@H]1CO1)OC: 0.000
- COC/C(=N/C[C@@H]1CO1)OC: 0.139

### C9H12N4S (±0.01 eV)

- CN[C@@H]1N[C@@H](C#Cc2cc[nH]n2)CS1: 0.000
- CN[C@@H]1N[C@H](C#Cc2cc[nH]n2)CS1: 0.055

### C4H8O2Si (±0.007 eV)

- O=C(/C=C\O)C[SiH3]: 0.000
- O=C(/C=C/O)C[SiH3]: 0.372